**Reaction energies, calculated (isolated molecules, 298.15 K, from a machine-learned potential, ±3 kJ/mol)**

reaction	type	ΔH (kJ/mol)
COC1CN(N)CCO1 + ClCl = COC1CN(N)CC(Cl)O1 + Cl	chlorination of a saturated carbon	-126
COC1CN(N)CCO1 + ClCl = COC1OCCN(N)C1Cl + Cl	chlorination of a saturated carbon	-142
COC1CN(S)CCO1 + ClCl = COC1(Cl)CN(S)CCO1 + Cl	chlorination of a saturated carbon	-155
COC1CN(S)CCO1 + ClCl = COC1OCCN(S)C1Cl + Cl	chlorination of a saturated carbon	-142
COC1CNCCO1 + ClCl = COC1CNCC(Cl)O1 + Cl	chlorination of a saturated carbon	-140
COC1CNCCO1 + ClCl = COC1OCCNC1Cl + Cl	chlorination of a saturated carbon	-143
CON1CCOC(C)C1 + ClCl = CON1CC(C)OCC1Cl + Cl	chlorination of a saturated carbon	-131
CON1CCOC(C)C1 + ClCl = CON1CCOC(C)C1Cl + Cl	chlorination of a saturated carbon	-130
CON1CCOC(F)C1 + ClCl = CON1CC(F)OC(Cl)C1 + Cl	chlorination of a saturated carbon	-121
CON1CCOC(F)C1 + ClCl = FC1CN(OCCl)CCO1 + Cl	chlorination of a saturated carbon	-127
CON1CCOC(O)C1 + ClCl = CON1CCOC(O)(Cl)C1 + Cl	chlorination of a saturated carbon	-143
CON1CCOC(O)C1 = CON1C=COCC1 + O	loss of water	58
CON1CCOC(O)C1 + ClCl = CON1CC(O)OC(Cl)C1 + Cl	chlorination of a saturated carbon	-126
CON1CCOC(O)C1 = CON1CCOC(=O)C1 + [H][H]	loss of hydrogen from the alcohol	38
CON1CCOCC1 + ClCl = CON1CCOCC1Cl + Cl	chlorination of a saturated carbon	-129
CON1CCOCC1 + ClCl = CON1CCOC(Cl)C1 + Cl	chlorination of a saturated carbon	-134
CSC1CN(F)CCO1 + OO = CS(=O)C1CN(F)CCO1 + O	oxidation of the sulfur atom with hydrogen peroxide	-205
CSC1CN(F)CCO1 + ClCl = CSC1CN(F)C(Cl)CO1 + Cl	chlorination of a saturated carbon	-113
CSC1CN(F)CCO1 + ClCl = CSC1(Cl)CN(F)CCO1 + Cl	chlorination of a saturated carbon	-124
CSC1CN(N)CCO1 + ClCl = CSC1CN(N)CC(Cl)O1 + Cl	chlorination of a saturated carbon	-129
CSC1CN(N)CCO1 + ClCl = CSC1OCCN(N)C1Cl + Cl	chlorination of a saturated carbon	-145
CSC1CN(N)CCO1 + OO = CS(=O)C1CN(N)CCO1 + O	oxidation of the sulfur atom with hydrogen peroxide	-205
CSC1CNCCO1 + OO = CS(=O)C1CNCCO1 + O	oxidation of the sulfur atom with hydrogen peroxide	-210
CSC1CNCCO1 + ClCl = CSC1(Cl)CNCCO1 + Cl	chlorination of a saturated carbon	-137
CSC1CNCCO1 + ClCl = CSC1OCCNC1Cl + Cl	chlorination of a saturated carbon	-120
CSN1CCOC(O)C1 + ClCl = CSN1CC(O)OC(Cl)C1 + Cl	chlorination of a saturated carbon	-130
CSN1CCOC(O)C1 = CSN1C=COCC1 + O	loss of water	52
CSN1CCOC(O)C1 = CSN1CCOC(=O)C1 + [H][H]	loss of hydrogen from the alcohol	40
CSN1CCOC(O)C1 + ClCl = CSN1CC(O)OCC1Cl + Cl	chlorination of a saturated carbon	-132
CSN1CCOCC1 + ClCl = CSN1CCOC(Cl)C1 + Cl	chlorination of a saturated carbon	-132
CSN1CCOCC1 + ClCl = ClCSN1CCOCC1 + Cl	chlorination of a saturated carbon	-114